Calculated forces (kcal/mol/Å, ±0.2) and positions (Å), distorted molecules. Atoms in the order of the SMILES, hydrogens last

## CN(C)[C@@H]1C[C@H]1C(F)F

Energy above the relaxed shape: 3.9 kcal/mol

Forces:
C1 2.9 -20.4 2.8
N2 12.1 19.4 2.5
C3 -21.8 2.7 -3.8
C4 43.4 1.0 2.4
C5 -22.1 -1.7 -14.5
C6 14.1 11.6 25.5
C7 16.7 -1.2 -40.6
F8 -0.4 4.2 9.8
F9 -1.8 -4.7 7.1
H10 -7.2 6.3 -2.0
H11 1.9 4.2 -3.5
H12 1.1 -0.7 -3.7
H13 8.7 -5.2 3.6
H14 0.6 -2.7 3.1
H15 0.8 -5.0 0.6
H16 -23.5 4.2 -13.1
H17 0.0 3.6 -3.9
H18 7.0 -2.8 18.7
H19 -16.3 -5.7 -13.0
H20 -16.2 -7.1 22.2

Positions:
C1 -0.639 0.367 1.908
N2 -0.181 -0.680 0.983
C3 -0.986 -1.864 1.071
C4 -0.180 -0.176 -0.357
C5 0.855 -0.739 -1.323
C6 1.037 0.630 -0.767
C7 0.904 1.849 -1.617
F8 0.532 2.926 -0.903
F9 -0.059 1.686 -2.588
H10 -1.672 0.636 1.704
H11 0.000 1.235 1.839
H12 -0.596 -0.006 2.936
H13 -2.048 -1.644 0.796
H14 -0.611 -2.609 0.373
H15 -0.972 -2.231 2.092
H16 -1.101 0.175 -0.740
H17 1.471 -1.536 -0.924
H18 0.547 -0.795 -2.383
H19 1.824 0.771 0.005
H20 1.825 2.118 -2.214

Bond to hydrogen, length, relaxed length, force on H away from its neighbour:
C1–H10 1.087 1.099 8.8
C1–H11 1.080 1.088 4.7
C1–H12 1.094 1.088 -3.2
C3–H13 1.119 1.100 -10.2
C3–H14 1.088 1.088 0.1
C3–H15 1.085 1.089 2.3
C4–H16 1.057 1.090 26.6
C5–H17 1.083 1.078 -4.1
C5–H18 1.105 1.080 -19.7
C6–H19 1.111 1.080 -21.3
C7–H20 1.130 1.090 -26.6

## Fc1ccc(C#CC[SiH3])cc1

Energy above the relaxed shape: 6.3 kcal/mol

Forces:
F1 -56.8 -27.0 -53.1
C2 41.3 19.1 38.4
C3 8.5 3.8 8.0
C4 -1.2 0.9 -1.0
C5 -0.1 -0.1 0.1
C6 0.1 -0.1 -0.1
C7 0.0 0.0 0.1
C8 0.2 -0.1 0.0
Si9 -0.2 -0.1 -0.5
C10 0.7 -1.4 -0.1
C11 7.7 4.8 7.7
H12 -0.3 -0.3 -0.3
H13 0.3 0.1 0.4
H14 0.1 0.0 0.1
H15 -0.1 0.1 0.1
H16 -0.1 0.1 0.2
H17 0.2 0.0 0.1
H18 0.1 0.0 0.0
H19 0.0 0.4 0.2
H20 -0.4 -0.3 -0.4

Positions:
F1 3.682 1.332 3.369
C2 2.664 0.847 2.416
C3 2.720 -0.470 1.996
C4 1.761 -0.922 1.101
C5 0.760 -0.064 0.632
C6 -0.225 -0.534 -0.293
C7 -1.049 -0.950 -1.075
C8 -2.068 -1.374 -2.023
Si9 -3.093 0.101 -2.591
C10 0.737 1.261 1.079
C11 1.690 1.724 1.976
H12 3.499 -1.119 2.367
H13 1.782 -1.945 0.757
H14 -2.730 -2.114 -1.568
H15 -1.607 -1.848 -2.891
H16 -3.744 0.722 -1.424
H17 -4.124 -0.356 -3.544
H18 -2.216 1.085 -3.249
H19 -0.034 1.927 0.719
H20 1.687 2.744 2.331

Bond to hydrogen, length, relaxed length, force on H away from its neighbour:
C3–H12 1.080 1.080 -0.1
C4–H13 1.079 1.079 -0.2
C8–H14 1.092 1.092 0.0
C8–H15 1.091 1.091 -0.2
Si9–H16 1.474 1.474 0.2
Si9–H17 1.476 1.476 -0.2
Si9–H18 1.473 1.473 0.1
C10–H19 1.081 1.081 0.2
C11–H20 1.080 1.080 -0.4

## O=C1OC[C@@H](CCO)[C@H]1[C@@H]1CO1

Energy above the relaxed shape: 12.6 kcal/mol

Forces:
O1 -1.2 -0.3 -0.3
C2 2.0 -0.3 1.1
O3 0.2 0.6 -0.1
C4 -0.9 0.1 0.3
C5 -0.5 0.0 0.1
C6 0.1 -0.3 0.5
C7 0.3 0.1 0.1
O8 -0.6 0.1 -1.4
C9 -5.3 1.9 -0.5
C10 -71.6 43.2 -10.9
C11 -2.5 3.5 -0.4
O12 -0.5 1.0 -5.2
H13 0.1 -0.1 0.0
H14 0.3 -0.1 -0.3
H15 0.2 -0.1 -0.2
H16 0.3 0.0 -0.5
H17 -0.1 -0.2 -0.1
H18 0.0 -0.1 -0.2
H19 -0.4 0.0 0.1
H20 -0.2 0.1 -0.4
H21 0.1 0.3 -0.2
H22 79.1 -48.8 18.7
H23 0.7 -0.2 0.1
H24 0.3 -0.5 -0.4

Positions:
O1 3.313 0.195 0.399
C2 2.245 -0.316 0.215
O3 2.058 -1.650 0.308
C4 0.670 -1.963 0.121
C5 0.088 -0.796 -0.671
C6 -1.426 -0.710 -0.539
C7 -2.080 0.189 -1.564
O8 -1.594 1.515 -1.382
C9 0.937 0.374 -0.148
C10 0.339 1.071 1.048
C11 1.105 1.453 2.231
O12 0.254 0.294 2.251
H13 0.616 -2.912 -0.406
H14 0.199 -2.051 1.100
H15 0.340 -0.943 -1.725
H16 -1.702 -0.393 0.469
H17 -1.841 -1.713 -0.676
H18 -1.839 -0.167 -2.571
H19 -3.165 0.160 -1.443
H20 -2.007 2.083 -2.033
H21 1.133 1.123 -0.912
H22 -0.737 1.748 0.777
H23 2.164 1.244 2.273
H24 0.747 2.279 2.833

Bond to hydrogen, length, relaxed length, force on H away from its neighbour:
C4–H13 1.087 1.087 0.1
C4–H14 1.090 1.090 -0.4
C5–H15 1.094 1.094 0.3
C6–H16 1.092 1.092 -0.5
C6–H17 1.094 1.094 0.2
C7–H18 1.095 1.095 0.2
C7–H19 1.092 1.092 0.4
O8–H20 0.958 0.958 0.4
C9–H21 1.088 1.088 0.4
C10–H22 1.300 1.083 -94.8
C11–H23 1.080 1.080 0.7
C11–H24 1.083 1.083 -0.7

## CN(CC(F)(F)F)N=O

Energy above the relaxed shape: 35.1 kcal/mol

Forces:
C1 -0.3 1.2 -0.9
N2 2.8 3.5 -5.3
C3 -4.9 -15.3 -14.7
C4 24.3 -10.5 -41.4
F5 -18.3 -8.2 -28.3
F6 4.7 -33.4 -8.7
F7 -10.5 65.9 98.0
N8 2.8 -1.8 4.2
O9 -0.7 -1.0 -2.7
H10 0.1 0.2 0.2
H11 0.2 -0.2 -0.2
H12 -0.2 -0.1 0.3
H13 0.5 -0.7 0.1
H14 -0.5 0.3 -0.7

Positions:
C1 -0.820 1.220 0.728
N2 -0.332 -0.145 0.676
C3 -0.176 -0.892 -0.538
C4 1.010 -0.427 -1.359
F5 2.150 -0.521 -0.680
F6 0.876 0.849 -1.742
F7 1.153 -1.394 -2.794
N8 0.076 -0.763 1.788
O9 -0.007 -0.080 2.794
H10 -0.015 1.906 0.985
H11 -1.590 1.295 1.492
H12 -1.222 1.474 -0.247
H13 -1.064 -0.813 -1.163
H14 -0.008 -1.932 -0.270

Bond to hydrogen, length, relaxed length, force on H away from its neighbour:
C1–H10 1.088 1.088 0.2
C1–H11 1.087 1.087 -0.3
C1–H12 1.085 1.085 -0.2
C3–H13 1.089 1.089 -0.5
C3–H14 1.087 1.087 -0.5